Conformers of CNC(=O)NCN(C)C, computed (isolated molecules, atoms numbered as in the SMILES, hydrogens last, ±0.004 eV)

conformer	shape	ΔE (eV)
1	C1-N2-C3-O4 -12°; N2-C3-N5-C6 169°; C3-N5-C6-N7 -91°; N5-C6-N7-C8 -64°	0.000
2	C1-N2-C3-O4 -11°; N2-C3-N5-C6 166°; C3-N5-C6-N7 -99°; N5-C6-N7-C8 70°	0.000
3	C1-N2-C3-O4 11°; N2-C3-N5-C6 -173°; C3-N5-C6-N7 -104°; N5-C6-N7-C8 64°	0.004
4	C1-N2-C3-O4 -10°; N2-C3-N5-C6 -170°; C3-N5-C6-N7 100°; N5-C6-N7-C8 169°	0.028
5	C1-N2-C3-O4 -175°; N2-C3-N5-C6 -171°; C3-N5-C6-N7 100°; N5-C6-N7-C8 -71°	0.050